Bond dissociation enthalpies of C=CC1CCC(C)CC1Cl (calculated, gas phase, 298.15 K, some bonds left out, machine-learned potential, ±2 kJ/mol):

bond	radicals formed	bond dissociation enthalpy (kJ/mol)
C-H	C=C[C]1CCC(C)CC1Cl + hydrogen atom, [H]	349.6
C-Cl	C=CC1[CH]CC(C)CC1 + chlorine atom, [Cl]	358.8
C-C	C=CC1CC[CH]CC1Cl + methyl radical, [CH3]	376.1
C-H	C=CC1CCC(C)C[C]1Cl + hydrogen atom, [H]	405.2
C-H	C=CC1CC[C](C)CC1Cl + hydrogen atom, [H]	407.4
C-C	vinyl radical, [CH]=C + CC1CC[CH]C(Cl)C1	411.4
C-H	C=CC1[CH]CC(C)CC1Cl + hydrogen atom, [H]	415.5
C-H	C=CC1C[CH]C(C)CC1Cl + hydrogen atom, [H]	416.3
C-H	[CH2]C1CCC(C=C)C(Cl)C1 + hydrogen atom, [H]	426.6
C-H	C=[C]C1CCC(C)CC1Cl + hydrogen atom, [H]	453.9
C-H	[CH]=CC1CCC(C)CC1Cl + hydrogen atom, [H]	464.5